# Reaction enthalpies from bond strengths (calculated, gas phase, 298.15 K, bond dissociation enthalpies in kJ/mol, ±2 kJ/mol)

OCC1C=CCC=C1 + chloromethane, CCl → CC1C=CCC=C1 + OCCl; broken C-C in OCC1C=CCC=C1 261.8, C-Cl in chloromethane, CCl 349.7; formed C-C in CC1C=CCC=C1 272.1, C-Cl in OCCl 348.1; ΔH 611.5 - 620.2 = -8.7 kJ/mol